## Calculated bonds broken and formed (isolated molecules, 298.15 K, bond dissociation enthalpies in kJ/mol, ±2 kJ/mol)

N#CC(CC(F)(F)F)C1CCC1 + C (methane) → CC(F)(F)F + CC(C#N)C1CCC1: ΔH -4 kJ/mol
  broken: C-C in N#CC(CC(F)(F)F)C1CCC1 419, C-H in C (methane) 438
  formed: C-C in CC(F)(F)F 430, C-H in CC(C#N)C1CCC1 431

COc1ccc2c(C3CC3)c[nH]c2c1 + OO (hydrogen peroxide) → COO (methyl hydroperoxide) + Oc1ccc2c(C3CC3)c[nH]c2c1: ΔH -15 kJ/mol
  broken: O-C in COc1ccc2c(C3CC3)c[nH]c2c1 423, O-O in OO (hydrogen peroxide) 210
  formed: O-O in COO (methyl hydroperoxide) 184, C-O in Oc1ccc2c(C3CC3)c[nH]c2c1 464

CC(C)(C)c1ccc(C=O)cc1 + BrBr (bromine) → CC(C)(C)c1ccc(Br)cc1 + O=CBr: ΔH -19 kJ/mol
  broken: C-C in CC(C)(C)c1ccc(C=O)cc1 418, Br-Br in BrBr (bromine) 192
  formed: C-Br in CC(C)(C)c1ccc(Br)cc1 346, C-Br in O=CBr 283